**Reaction enthalpies from bond strengths (calculated, gas phase, 298.15 K, bond dissociation enthalpies in kJ/mol, ±2 kJ/mol)**

Nc1cc(O)[nH]n1 + CCl (chloromethane) -> C (methane) + Nc1n[nH]c(O)c1Cl
Broken: H-C in Nc1cc(O)[nH]n1 506.2, C-Cl in CCl (chloromethane) 349.7
Formed: H-C in C (methane) 438.0, C-Cl in Nc1n[nH]c(O)c1Cl 431.9
ΔH = 855.9 - 869.9 = -14.0 kJ/mol

O=C(O)c1cc[nH]n1 + BrBr (bromine) -> Brc1cc[nH]n1 + O=C(O)Br
Broken: C-C in O=C(O)c1cc[nH]n1 463.1, Br-Br in BrBr (bromine) 192.5
Formed: C-Br in Brc1cc[nH]n1 354.5, C-Br in O=C(O)Br 287.7
ΔH = 655.6 - 642.2 = 13.4 kJ/mol

O=C(O)c1ccn[nH]1 + Cl (hydrogen chloride) -> O=C(O)c1[nH]ncc1Cl + [H][H] (hydrogen)
Broken: C-H in O=C(O)c1ccn[nH]1 508.3, Cl-H in Cl (hydrogen chloride) 431.1
Formed: C-Cl in O=C(O)c1[nH]ncc1Cl 420.1, H-H in [H][H] (hydrogen) 435.4
ΔH = 939.4 - 855.5 = 83.9 kJ/mol